Enthalpies of homolysis of C=Cc1c[nH]c(C=O)n1 (calculated, gas phase, 298.15 K, from a machine-learned potential, ±0.02 eV):

| bond | radicals formed | enthalpy of homolysis (eV) |
| --- | --- | --- |
| C-C | [CH]=C + O=Cc1n[c]c[nH]1 | 5.323 |
| C-C | C=Cc1c[nH][c]n1 + [CH]=O | 4.571 |
| C-H | [CH]=Cc1c[nH]c(C=O)n1 + [H] | 4.857 |
| C-H | C=[C]c1c[nH]c(C=O)n1 + [H] | 4.667 |
| C-H | C=Cc1[c][nH]c(C=O)n1 + [H] | 5.215 |
| N-H | C=CC1=C[N]C(C=O)=N1 + [H] | 4.182 |
| C-H | C=Cc1c[nH]c([C]=O)n1 + [H] | 4.089 |